# Bond dissociation enthalpies, computed (isolated molecules, 298.15 K, ±0.5 kcal/mol)

## CC(C)(C)c1cnccc1N

| bond | radicals formed | bond dissociation enthalpy (kcal/mol) |
| --- | --- | --- |
| C-C | [CH3] + C[C](C)c1cnccc1N | 75.7 |
| C-C | C[C](C)C + Nc1[c]cncc1 | 95.7 |
| C-N | CC(C)(C)c1[c]ccnc1 + [NH2] | 100.9 |
| C-H | [CH2]C(C)(C)c1cnccc1N + [H] | 99.9 |
| C-H | CC(C)(C)c1[c]nccc1N + [H] | 104.7 |
| C-H | CC(C)(C)c1cn[c]cc1N + [H] | 107.5 |
| C-H | CC(C)(C)c1cnc[c]c1N + [H] | 113.0 |
| N-H | CC(C)(C)c1cnccc1[NH] + [H] | 92.7 |

## FC(F)(F)c1ccc(S)cc1

| bond | radicals formed | bond dissociation enthalpy (kcal/mol) |
| --- | --- | --- |
| C-F | [F] + F[C](F)c1ccc(S)cc1 | 118.9 |
| C-C | F[C](F)F + Sc1cc[c]cc1 | 111.2 |
| C-S | FC(F)(F)c1cc[c]cc1 + [SH] | 88.0 |
| C-H | FC(F)(F)c1[c]cc(S)cc1 + [H] | 114.1 |
| C-H | FC(F)(F)c1c[c]c(S)cc1 + [H] | 114.0 |
| S-H | FC(F)(F)c1ccc([S])cc1 + [H] | 81.9 |

## C1CCOCNC1

| bond | radicals formed | bond dissociation enthalpy (kcal/mol) |
| --- | --- | --- |
| C-H | [CH]1CCOCNC1 + [H] | 97.0 |
| C-H | [CH]1CCNCOC1 + [H] | 97.0 |
| C-H | [CH]1CCCNCO1 + [H] | 93.9 |
| C-H | [CH]1NCCCCO1 + [H] | 94.1 |
| N-H | C1CCOC[N]C1 + [H] | 95.3 |
| C-H | [CH]1CCCOCN1 + [H] | 91.2 |